## Proton affinities of CC(=O)Cc1ccc(Cc2ccccc2)s1 (calculated, gas phase, 298.15 K, ±0.6 kcal/mol)

ion formed	atom	proton affinity (kcal/mol)
CC(=[OH+])Cc1ccc(Cc2ccccc2)s1	O	206.3